**Bond strengths of ON=Cc1ncc(C(F)F)c2onnc12 (computed, isolated molecules, 298.15 K, some bonds left out, ±0.6 kcal/mol)**

bond  radicals formed                   bond dissociation enthalpy (kcal/mol)
N-O   [OH] + [N]=Cc1ncc(C(F)F)c2onnc12  64.1
O-H   [O]N=Cc1ncc(C(F)F)c2onnc12 + [H]  83.4
C-H   ON=Cc1ncc([C](F)F)c2onnc12 + [H]  92.7
C-F   ON=Cc1ncc([CH]F)c2onnc12 + [F]    104.0
C-C   ON=Cc1nc[c]c2onnc12 + F[CH]F      107.0
C-C   [CH]=NO + FC(F)c1cn[c]c2nnoc12    107.3
C-H   ON=Cc1n[c]c(C(F)F)c2onnc12 + [H]  109.6